## Computed bond strengths of CCN1CCOC(OC(C)=O)C1 (isolated molecules, 298.15 K, some bonds left out, ±0.5 kcal/mol)

bond,radicals formed,bond dissociation enthalpy (kcal/mol)
C-C,[CH3] + [CH2]N1CCOC(OC(C)=O)C1,82.8
C-N,[CH2]C + CC(=O)OC1C[N]CCO1,80.9
C-O,CCN1C[CH]OCC1 + CC([O])=O,91.0
C-O,CCN1CCOC([O])C1 + C[C]=O,95.5
C-C,CCN1CCOC(O[C]=O)C1 + [CH3],93.9
C-H,[CH2]CN1CCOC(OC(C)=O)C1 + [H],101.2
C-H,C[CH]N1CCOC(OC(C)=O)C1 + [H],92.6
C-H,CCN1[CH]COC(OC(C)=O)C1 + [H],93.1
C-H,CCN1C[CH]OC(OC(C)=O)C1 + [H],98.2
C-H,CCN1CCO[C](OC(C)=O)C1 + [H],99.1
C-H,[CH2]C(=O)OC1CN(CC)CCO1 + [H],98.6